## Proton affinities, calculated (gas phase, 298.15 K, machine-learned potential, ±0.4 kcal/mol)

### Cc1noc(S)n1

ion formed: atom, proton affinity (kcal/mol)
Cc1noc(S)[nH+]1: N, 205.2
Cc1nc(S)o[nH+]1: N, 200.9

### CC(C)C=NOC(=O)CC(N)=O

CC(C)C=NOC(=O)CC(N)=[OH+]: O, 218.2
CC(C)C=[NH+]OC(=O)CC(N)=O: N, 212.9

### C=C(C)NC(=O)O

C=C(C)NC(O)=[OH+]: O, 202.2